## Calculated geometry (gas phase, Å, at the energy minimum)

26
C14H10N2
C 0.6968 -2.0883 2.9500
C -1.2560 1.7830 -1.8327
C 1.4017 -0.9703 2.5420
H 1.8787 0.9875 -0.1733
C -0.9794 -0.9801 -1.6443
H -0.9072 -3.4219 2.4110
C -2.1493 1.5518 -4.1010
H 0.9652 -2.6242 3.8482
H 2.3949 1.6462 2.7754
H -1.7826 -1.0460 -3.6341
C 2.4555 1.7144 1.6976
H -0.4684 1.8482 0.1528
N -2.5705 2.0251 -5.0707
C -0.0637 -0.8104 0.6575
C -0.5839 -0.1708 -0.5760
C 1.8197 0.8523 0.8993
C -0.7364 1.2133 -0.6793
H 2.2612 -0.6288 3.1019
H -0.8886 -2.0519 -1.5483
N -0.7212 -1.9179 1.0298
C 1.0340 -0.2978 1.3742
C -0.3485 -2.5329 2.1490
H 3.0425 2.5208 1.2843
H -1.3839 2.8530 -1.9072
C -1.6237 0.9663 -2.9018
C -1.4872 -0.4205 -2.8046

Structure: C=Cc1cccnc1-c1ccc(C#N)cc1

18
C6H7FO4
H -0.3386 1.8786 -0.2731
O -1.4381 -0.1212 0.6034
C 0.6320 1.3921 -0.3368
C -0.6397 -0.6206 1.3456
H 1.3386 2.1162 -0.7426
H -1.7636 -2.3440 1.8475
O 1.0655 -0.8475 -1.0798
H -0.0162 -2.6120 1.6204
C 0.5409 0.2210 -1.2853
C 1.1244 1.0300 1.0386
O 2.0134 1.5996 1.5910
H 0.2924 0.0354 -3.3995
F -0.5316 1.7643 -2.7614
C -0.7733 -1.9423 2.0259
C -0.2621 0.4278 -2.5500
H -0.5843 -1.8336 3.0907
H -1.2056 -0.1076 -2.4419
O 0.5458 -0.0360 1.7073

Structure: CC(=O)OC(=O)CC(=O)CF

24
C10H13N
H 0.8412 -3.3777 -0.7109
C 0.7616 3.0302 -0.9768
C -0.8813 0.0737 0.5996
C -0.5824 -2.3530 0.4854
H 1.5636 3.1979 -1.6835
H -1.1978 2.1235 0.7364
C -0.2178 -1.1180 0.1097
C -0.5918 1.3536 0.2782
H 1.4502 -3.8398 1.6755
H 0.6012 -1.0099 -0.5915
H -0.0965 -4.6443 1.9230
H 1.0933 -5.3488 0.8306
C 0.0682 -3.6147 0.0213
H -0.6742 -4.2339 -0.4886
C 0.4555 1.7688 -0.6340
C -0.4750 5.0691 -1.5580
H -0.7175 4.0393 0.2332
C 0.0843 4.2708 -0.4631
H -1.4018 -2.4597 1.1918
H -1.6966 -0.0978 1.2931
H 1.0503 0.9878 -1.0887
N -0.9046 5.6942 -2.4305
H 0.8018 4.8992 0.0675
C 0.6660 -4.4104 1.1802

Structure: CC/C=C/C=C\C=C/CC#N